Relaxed molecules, calculated positions (Å). Atoms in the order of the SMILES, hydrogens last

N#CCN(C=O)C[SiH3]:

Bonds of each atom but hydrogen, with their lengths:
N1: C2 1.155
C2: N1 1.155, C3 1.470
C3: C2 1.470, N4 1.445, H9 1.091, H10 1.089
N4: C3 1.445, C5 1.362, C7 1.457
C5: N4 1.362, O6 1.213, H11 1.099
O6: C5 1.213
C7: N4 1.457, Si8 1.890, H12 1.095, H13 1.091
Si8: C7 1.890, H14 1.475, H15 1.474, H16 1.475

Double bond: C5=O6
Triple bond: N1#C2

16
N#CCN(C=O)C[SiH3]
N -2.330 -2.098 -0.683
C -1.970 -1.090 -0.248
C -1.450 0.169 0.305
N -0.258 0.596 -0.392
C -0.297 1.781 -1.063
O -1.236 2.549 -1.062
C 0.871 -0.318 -0.504
Si 1.665 -0.784 1.147
H -1.258 0.019 1.368
H -2.191 0.959 0.190
H 0.640 1.982 -1.602
H 0.568 -1.220 -1.045
H 1.629 0.172 -1.117
H 2.148 0.440 1.813
H 2.787 -1.699 0.872
H 0.682 -1.456 2.018

CC(C)(C)N[C@@H](CF)C(=O)O:

Bonds of each atom but hydrogen, with their lengths:
C1: C2 1.529, H12 1.089, H13 1.091, H14 1.089
C2: C1 1.529, C3 1.524, C4 1.523, N5 1.483
C3: C2 1.524, H15 1.091, H16 1.088, H17 1.088
C4: C2 1.523, H18 1.090, H19 1.092, H20 1.089
N5: C2 1.483, C6 1.458, H21 1.013
C6: N5 1.458, C7 1.514, C9 1.533, H22 1.090
C7: C6 1.514, F8 1.389, H23 1.086, H24 1.091
F8: C7 1.389
C9: C6 1.533, O10 1.200, O11 1.332
O10: C9 1.200
O11: C9 1.332, H25 0.982

Double bond: C9=O10

25
CC(C)(C)N[C@@H](CF)C(=O)O
C -0.841 -1.667 0.834
C -0.779 -0.697 -0.346
C -1.862 0.367 -0.215
C -0.970 -1.467 -1.646
N 0.549 -0.045 -0.448
C 0.940 0.821 0.658
C 2.409 0.645 0.980
F 2.630 -0.665 1.385
C 0.748 2.296 0.285
O 0.805 3.181 1.094
O 0.565 2.497 -1.019
H -0.717 -1.156 1.788
H -1.807 -2.173 0.854
H -0.061 -2.423 0.750
H -1.751 0.950 0.700
H -2.838 -0.113 -0.180
H -1.845 1.051 -1.061
H -1.926 -1.990 -1.641
H -0.181 -2.211 -1.774
H -0.946 -0.790 -2.499
H 1.241 -0.778 -0.551
H 0.370 0.642 1.570
H 2.704 1.313 1.784
H 3.026 0.823 0.098
H 0.537 1.591 -1.397

C[Si](C)(C)[C@@H](F)CCC#N:

Bonds of each atom but hydrogen, with their lengths:
C1: Si2 1.861, H11 1.090, H12 1.090, H13 1.092
Si2: C1 1.861, C3 1.865, C4 1.867, C5 1.902
C3: Si2 1.865, H14 1.091, H15 1.089, H16 1.091
C4: Si2 1.867, H17 1.090, H18 1.091, H19 1.091
C5: Si2 1.902, F6 1.417, C7 1.514, H20 1.094
F6: C5 1.417
C7: C5 1.514, C8 1.532, H21 1.091, H22 1.090
C8: C7 1.532, C9 1.463, H23 1.088, H24 1.089
C9: C8 1.463, N10 1.156
N10: C9 1.156

Triple bond: C9#N10

24
C[Si](C)(C)[C@@H](F)CCC#N
C 1.756 -1.119 1.822
Si 0.791 0.198 0.928
C -0.270 1.170 2.114
C 1.922 1.326 -0.038
C -0.354 -0.678 -0.312
F -1.159 -1.589 0.416
C -1.283 0.226 -1.094
C -2.176 -0.546 -2.071
C -1.385 -1.188 -3.121
N -0.723 -1.673 -3.935
H 2.366 -1.699 1.129
H 1.082 -1.806 2.333
H 2.422 -0.680 2.568
H 0.344 1.644 2.881
H -0.828 1.956 1.607
H -0.985 0.516 2.615
H 2.635 1.814 0.626
H 2.492 0.771 -0.785
H 1.365 2.109 -0.555
H 0.231 -1.287 -1.008
H -1.925 0.772 -0.401
H -0.686 0.957 -1.640
H -2.732 -1.314 -1.537
H -2.896 0.120 -2.544

O=C(O)/C=C(/C1CC1)[N+](=O)[O-]:

Bonds of each atom but hydrogen, with their lengths:
O1: C2 1.202
C2: O1 1.202, O3 1.348, C4 1.476
O3: C2 1.348, H12 0.966
C4: C2 1.476, C5 1.330, H13 1.079
C5: C4 1.330, C6 1.472, N9 1.475
C6: C5 1.472, C7 1.499, C8 1.511, H14 1.081
C7: C6 1.499, C8 1.500, H15 1.079, H16 1.078
C8: C6 1.511, C7 1.500, H17 1.079, H18 1.078
N9: C5 1.475, O10 1.218, O11 1.219
O10: N9 1.218
O11: N9 1.219

Double bonds: O1=C2, C4=C5, N9=O10

18
O=C(O)/C=C(/C1CC1)[N+](=O)[O-]
O -0.793 1.824 2.373
C -1.062 0.670 2.170
O -1.671 -0.119 3.078
C -0.794 -0.080 0.927
C -0.163 0.435 -0.124
C 0.164 -0.231 -1.395
C 0.313 -1.721 -1.461
C 1.533 -0.852 -1.550
N 0.316 1.830 -0.106
O 1.433 2.020 0.340
O -0.415 2.660 -0.618
H -1.818 0.431 3.858
H -1.144 -1.099 0.875
H -0.233 0.274 -2.265
H -0.037 -2.207 -2.358
H 0.173 -2.284 -0.552
H 2.183 -0.814 -0.689
H 2.019 -0.738 -2.505